Distorted molecules, computed forces (eV/Å, ±0.009) and positions (Å). Atoms in the order of the SMILES, hydrogens last

CC(=O)CCN(C)/C=C\[N+](=O)[O-]

Energy above the relaxed shape: 3.825 eV

24
forces, positions
C -3.446 4.084 0.978 -1.726 -0.616 1.806
C -1.368 -5.116 -5.463 -1.955 0.405 0.683
O 1.742 1.886 3.496 -2.664 0.005 -0.329
C -2.630 2.126 3.701 -1.055 1.568 0.466
C -0.440 2.605 -0.393 -0.261 1.606 -0.777
N 1.846 -5.429 -0.191 0.685 0.644 -0.916
C 1.786 2.053 -9.138 1.936 0.702 -0.173
C -3.663 6.927 -2.554 0.254 -0.599 -1.371
C 3.789 -9.538 0.830 0.736 -1.740 -1.295
N 1.293 -4.839 -9.030 1.573 -2.286 -0.095
O 0.065 -0.314 -2.460 2.244 -3.321 -0.255
O -2.271 6.104 10.044 1.478 -1.916 0.945
H 0.480 -0.530 0.555 -1.813 0.073 2.660
H 3.338 -1.156 -0.330 -0.835 -1.083 1.830
H -0.717 -0.342 -0.629 -2.500 -1.331 1.971
H 0.741 0.294 -0.297 -0.500 1.612 1.405
H 1.614 -1.004 -0.875 -1.830 2.438 0.637
H -0.599 0.639 0.436 0.315 2.522 -0.919
H -1.007 0.104 -0.898 -0.904 1.512 -1.610
H -1.389 0.595 0.276 2.749 0.018 -0.578
H -0.788 -1.062 8.314 1.828 0.571 0.742
H 0.355 -0.391 0.833 2.260 1.725 -0.453
H 1.409 0.266 1.215 -0.603 -0.540 -2.145
H -0.140 2.033 1.583 0.612 -2.645 -2.017

CC(=O)c1cccc(/C=C/[S@](C)=O)c1

Energy above the relaxed shape: 0.454 eV

26
forces, positions
C 0.667 2.511 0.043 -0.639 4.009 -1.780
C -1.454 -2.128 -0.082 -0.864 2.610 -1.475
O 0.126 0.271 -0.030 -1.914 2.067 -1.798
C 1.901 2.083 0.844 0.139 1.782 -0.771
C 0.021 0.261 -0.135 1.347 2.389 -0.308
C -2.076 -2.054 -0.504 2.302 1.666 0.396
C 1.728 2.089 0.388 2.012 0.278 0.634
C 0.756 -2.198 1.367 0.836 -0.273 0.191
C 0.985 1.257 0.002 0.616 -1.707 0.515
C -1.091 -0.871 -0.152 -0.410 -2.426 0.134
S -1.298 -0.352 -0.906 -0.423 -4.152 0.550
C 0.463 -2.022 0.402 -1.931 -4.125 1.549
O 0.979 0.094 0.709 0.663 -4.459 1.472
C -2.394 -0.378 -1.788 -0.090 0.483 -0.441
H -0.300 -0.094 0.262 0.263 4.154 -2.399
H -0.006 -0.555 -0.608 -0.485 4.617 -0.854
H 0.208 -0.394 0.107 -1.495 4.450 -2.302
H -0.189 -0.427 -0.071 1.541 3.452 -0.482
H 0.921 0.430 0.360 3.185 2.113 0.751
H -0.399 0.006 -0.328 2.745 -0.296 1.211
H -0.001 -0.014 0.093 1.394 -2.201 1.087
H 0.127 -0.071 0.122 -1.235 -2.085 -0.487
H 0.368 1.382 -0.580 -2.097 -5.183 1.943
H -0.678 0.369 -0.532 -2.771 -3.846 0.963
H 0.016 0.511 0.614 -1.752 -3.461 2.363
H 0.621 0.295 0.405 -1.036 0.042 -0.811